Calculated enthalpies of isomers of C12H11FOS (gas phase, 298.15 K, machine-learned potential, ±0.03 eV)

| isomer | ΔH relative to the lowest isomer listed (eV) |
| --- | --- |
| COc1ccc(-c2ccc(CF)s2)cc1 | 0.000 |
| COCc1ccc(-c2ccc(F)cc2)s1 | 0.067 |
| CC#CCC(=S)OCc1ccc(F)cc1 | 1.518 |
| CC#CCOC(=S)Cc1ccc(F)cc1 | 1.526 |
| C#CCCOC(=S)Cc1ccc(F)cc1 | 1.565 |